Geometry (calculated, isolated molecules, Å, at the energy minimum)

16
C4H3F3N2O2S2
O -0.6579 -0.9421 -2.3503
C -1.3106 1.7364 0.7690
S -0.6726 -0.3710 2.4821
H 1.8462 -1.6439 -1.7913
N 0.5125 -1.5656 0.5526
S 0.2602 -0.0937 -1.6767
H 2.4810 -0.0885 -1.5883
C 0.0215 -0.3891 0.0588
F -2.1225 1.7493 -0.2791
N 1.7482 -0.6573 -1.9865
F -0.4230 2.7153 0.6259
O 0.2902 1.3135 -1.8667
F -2.0448 2.0230 1.8556
C -0.6497 0.3999 0.9518
H 0.5045 -2.5147 2.4254
C 0.2168 -1.6715 1.8175
SMILES: NS(=O)(=O)c1ncsc1C(F)(F)F

35
C11H15BrN4O3S
H 3.7151 -0.2024 -0.2834
C -1.2882 -3.1646 0.2697
H -1.4274 3.3432 -1.3417
N 2.0322 0.8187 -0.4935
H -1.6077 2.0820 1.9644
H -2.3071 -2.3257 -3.1712
C 1.3687 0.9904 0.7331
N 3.4409 0.7441 -0.5059
H -1.5044 1.7748 4.2479
H -0.3028 -0.5787 -0.4862
N -0.9631 1.1663 -1.4811
Br -0.2153 0.0362 -4.2741
C 0.0642 1.5021 0.7607
C -1.7327 -2.1989 -2.2531
O -0.9454 3.2018 -0.5154
H 1.7330 0.4601 4.0760
C 1.9554 0.6167 1.9443
N -2.0362 -0.9286 -1.6153
H 1.7291 1.4681 -1.2031
H -0.2139 -3.0656 0.1312
O -0.3247 -2.1706 -2.5687
C -0.7534 -0.2483 -1.4268
C -0.6342 1.8901 -0.4904
C 0.1006 -0.8628 -2.5369
H -1.7196 -2.2326 0.6283
C -0.0120 1.2822 3.1633
H -2.5796 -0.3542 -2.2498
H 1.1716 -0.8230 -2.3875
H 3.8396 1.3614 0.1952
H -1.4836 -3.9547 0.9902
O -0.6286 1.4046 4.3749
C -0.6097 1.6614 1.9704
H 2.9546 0.2078 1.9540
S -2.0879 -3.6563 -1.2639
C 1.2727 0.7547 3.1443
SMILES: CS[C@H]1N[C@H](/N=C(/O)c2cc(O)ccc2NN)[C@H](Br)O1

35
C11H15BrN4O3S
N -0.3150 0.3290 -0.1839
H 4.5781 -1.2015 -3.5888
N -1.1795 -0.2743 2.0256
H -0.5219 -1.7475 0.9961
C 3.0847 0.1224 -2.8300
H 0.6638 1.6104 -1.2020
C 2.1238 -2.0715 -1.4418
H 4.5496 -3.4010 -2.9481
S -3.5750 -1.0565 2.8362
H 3.4599 0.9807 -3.3634
C -4.8519 -0.1122 3.6870
H -5.7121 -0.7699 3.7796
H 1.4781 3.2921 -2.8111
C 3.7078 -1.1053 -2.9505
Br -0.5598 2.9394 1.4607
C 1.9536 0.2919 -2.0182
H -0.3243 0.1587 2.3675
O -2.7797 1.4120 2.1784
N 1.3118 1.5168 -1.9736
C -2.2882 0.2056 2.8142
O 3.8032 -3.4530 -2.3490
C 0.3404 -0.7620 -0.3767
H -2.6145 2.1500 0.2939
C 3.2236 -2.2136 -2.2597
C 1.4778 -0.8330 -1.3021
H 1.7604 -2.9267 -0.8947
H 2.4062 3.1126 -1.4764
H -4.5172 0.1767 4.6810
H -5.1248 0.7664 3.1107
C -1.4387 0.2990 0.6861
H -2.2626 -0.2761 0.2454
H -1.9878 0.4586 3.8287
N 2.0818 2.6499 -2.3184
O 0.0690 -1.9266 0.2425
C -2.0210 1.6587 1.0545
SMILES: CS[C@H]1N[C@H](/N=C(\O)c2cc(O)ccc2NN)[C@H](Br)O1

35
C11H15BrN4O3S
H 0.1169 -0.9937 -1.4804
H 1.2038 3.4599 -1.3420
C -0.9760 -1.8182 2.2998
H 0.6018 0.7000 1.0707
N 0.1320 0.3373 1.8937
H 3.5654 0.3582 -1.6241
C 0.4956 0.0246 -1.5571
H -3.1706 -1.2692 -0.8271
H -0.3746 -1.9595 3.1836
H -3.7088 -4.1856 1.0331
H 1.0632 2.7815 0.2964
C 1.0781 0.3436 -2.9305
H -2.0751 -3.6389 2.5524
H 1.9366 -0.3465 2.4429
C 2.6706 0.9580 -1.4417
H 0.3811 0.7111 -3.6714
H 2.0529 -0.7315 -0.4955
H 1.9722 4.2834 0.0333
C -2.5462 -1.4265 0.0414
C -1.4336 0.7315 -0.4396
C -0.7766 -0.6727 1.5314
S 3.2651 2.4455 -0.6394
N 1.0725 -0.0495 2.8856
C 1.7105 3.3177 -0.3922
H -2.2512 2.3585 -0.8244
H 1.2795 0.7720 3.4350
O -2.4237 1.6165 -0.2294
C -2.7229 -2.5671 0.8111
O 2.0519 1.2813 -2.6871
Br 1.8567 -1.3172 -3.6952
C -1.9381 -2.7552 1.9412
N 1.6733 0.1848 -0.6941
O -3.6806 -3.4571 0.4099
C -1.5777 -0.4915 0.3925
N -0.5238 1.0147 -1.2830
SMILES: CS[C@H]1N[C@@H](/N=C(/O)c2cc(O)ccc2NN)[C@H](Br)O1

27
C13H12ClN
H 1.4275 3.2344 -0.7813
C 2.4522 -1.9593 0.0005
C 0.5372 1.9615 0.7335
C 0.1865 -1.3130 -1.4749
C 0.2730 -0.9070 -0.1427
C -0.7192 1.1604 0.9349
C -3.1435 -0.0930 1.1938
H 1.4211 1.3354 0.8375
C 1.2177 -2.0258 -2.0761
C -2.9126 1.2055 1.6232
H -0.6929 -1.0588 -2.0514
H 1.1526 -2.3321 -3.1095
H -3.7020 1.7808 2.0895
C 0.5386 2.6206 -0.6458
H -2.2149 -1.8021 0.2723
C 1.4149 -1.2453 0.5860
H 3.3330 -2.2237 0.5666
N -1.7382 1.8245 1.4944
C -2.0897 -0.7832 0.6142
H 1.4884 -0.9555 1.6256
Cl 3.6385 -3.2189 -2.0725
C -0.8488 -0.1647 0.4832
C 2.3450 -2.3395 -1.3310
H -4.1148 -0.5487 1.3161
H 0.5671 2.7251 1.5085
H 0.5226 1.8678 -1.4341
H -0.3392 3.2548 -0.7604
SMILES: CCc1ncccc1-c1ccc(Cl)cc1

35
C13H11N9O2
N -0.7364 -1.2481 4.9257
O 5.1963 1.7062 -2.8920
N -0.0440 -0.3508 1.5665
N -1.3575 0.0320 -2.0483
C 1.5486 0.5018 -0.0992
C -4.7707 -0.7070 -2.4296
H 5.2674 1.2913 -0.9719
C -4.1968 -1.3108 -0.3590
C 0.6951 0.5051 -1.2241
C 0.1755 -0.7910 4.0330
H 0.5000 0.9076 -3.3121
N 4.6477 1.7961 -1.5913
O 2.0675 0.1561 2.1909
C 2.8628 0.9070 -0.2725
H -2.6184 -1.3132 2.4216
C 1.1786 0.9141 -2.4724
N -3.5425 -0.2807 -2.7196
H -0.6997 -0.3666 0.7918
N -2.9385 -0.9139 -0.5158
C 2.4875 1.3205 -2.6280
H 1.1838 -0.5382 4.2949
C -1.7955 -1.2016 3.1062
H 2.8614 1.6288 -3.5909
H 5.4432 2.6131 -3.0894
H -5.5147 -0.6159 -3.2094
N -1.9375 -1.5049 4.3912
H -0.5964 -1.4080 5.9047
C -2.6750 -0.4082 -1.7216
C 3.3370 1.3175 -1.5180
H -4.4619 -1.7354 0.6008
N -0.6285 0.0955 -1.0305
C -0.4906 -0.7479 2.8252
N -5.1639 -1.2366 -1.2740
H 3.5080 0.8996 0.5958
C 1.2081 0.0864 1.3212
SMILES: O=C(Nc1cn[nH]c1)c1cc(NO)ccc1/N=N/c1ncncn1